Vibrations, computed (gas phase, harmonic)

NCc1ccc(C2CC2)[nH]1, C8H12N2

Harmonic vibrations (cm^-1): 35, 80, 116, 138, 194, 261, 303, 364, 440, 470, 558, 594, 643, 680, 714, 784, 800, 834, 844, 868, 899, 936, 982, 1000, 1019, 1048, 1054, 1066, 1081, 1097, 1133, 1172, 1199, 1205, 1233, 1250, 1282, 1309, 1392, 1419, 1445, 1471, 1473, 1512, 1517, 1569, 1638, 1656, 3012, 3051, 3141, 3146, 3155, 3236, 3239, 3249, 3254, 3501, 3592, 3659
Zero-point energy: 120.1 kcal/mol
Entropy at 298.15 K (vibrations below 60 cm^-1 counted as 60): 405.5 J/(mol K)
Rotational constants (GHz): 3.165, 0.748, 0.641

COC(=O)C/C(=N\CB(O)O)OC, C6H12BNO5

Harmonic vibrations (cm^-1): 18, 26, 42, 62, 91, 106, 147, 166, 194, 208, 222, 264, 282, 304, 381, 388, 437, 463, 503, 571, 591, 602, 669, 737, 763, 815, 874, 887, 924, 953, 1028, 1040, 1069, 1093, 1100, 1186, 1186, 1196, 1215, 1223, 1226, 1241, 1268, 1340, 1390, 1411, 1440, 1459, 1472, 1480, 1483, 1493, 1497, 1509, 1511, 1739, 1802, 3002, 3050, 3054, 3067, 3082, 3132, 3138, 3151, 3170, 3184, 3726, 3862
Zero-point energy: 125.0 kcal/mol
Entropy at 298.15 K (vibrations below 60 cm^-1 counted as 60): 512.6 J/(mol K)
Rotational constants (GHz): 0.980, 0.445, 0.334

Cc1c(N)c(Nc2ccc3cncnc3c2)c(O)c2c1NCCC2, C18H19N5O

Harmonic vibrations (cm^-1): 21, 32, 35, 83, 102, 108, 118, 136, 152, 184, 210, 229, 251, 260, 272, 304, 334, 339, 357, 377, 393, 397, 409, 427, 460, 469, 476, 486, 513, 543, 549, 560, 570, 605, 623, 638, 647, 665, 682, 705, 718, 731, 756, 791, 799, 805, 823, 863, 880, 894, 911, 930, 944, 953, 976, 981, 1009, 1011, 1016, 1052, 1064, 1100, 1107, 1119, 1138, 1159, 1188, 1203, 1208, 1213, 1226, 1236, 1265, 1273, 1292, 1300, 1314, 1340, 1356, 1372, 1381, 1385, 1395, 1405, 1415, 1428, 1450, 1463, 1480, 1488, 1493, 1498, 1502, 1516, 1519, 1528, 1540, 1545, 1613, 1629, 1652, 1664, 1674, 1686, 2974, 3013, 3024, 3048, 3081, 3083, 3090, 3102, 3120, 3146, 3170, 3186, 3188, 3204, 3557, 3565, 3610, 3653, 3732
Zero-point energy: 221.5 kcal/mol
Entropy at 298.15 K (vibrations below 60 cm^-1 counted as 60): 603.5 J/(mol K)
Rotational constants (GHz): 0.486, 0.123, 0.122